Computed deprotonation enthalpies (gas phase, 298.15 K, machine-learned potential, ±0.02 eV)

O=C(O)c1ccc(CO)cn1:

ion formed: atom | deprotonation enthalpy (eV)
O=C([O-])c1ccc(CO)cn1: O | 14.848
O=C(O)c1ccc(C[O-])cn1: O | 15.386

Oc1cncnc1O:

[O-]c1ncncc1O: O | 14.255
[O-]c1cncnc1O: O | 14.391

O=C(O)C(=O)CCCl:

O=C([O-])C(=O)CCCl: O | 14.281
O=C(O)C(=O)[CH-]CCl: C | 14.296

COCOB(O)O:

COCOB([O-])O: O | 15.393

CC(C)(C)c1ccc2ccc(CN)nc2c1:

CC(C)(C)c1ccc2ccc(C[NH-])nc2c1: N | 16.695

N#Cc1nccc(O)n1:

N#Cc1nccc([O-])n1: O | 14.052

O=C(O)c1cccnc1CO:

O=C([O-])c1cccnc1CO: O | 14.211